Calculated geometry (gas phase, Å, at the energy minimum):

18
C4H10BNO2
H -1.6274 -0.8208 1.8035
H 3.5259 0.0326 1.0533
H -0.9269 1.4842 -0.1327
H -2.8597 -0.9169 -0.3671
C -1.8653 0.1199 1.3267
C -1.1600 0.4421 0.0395
B 2.3309 0.0548 -0.5170
H 3.1447 0.5695 -2.1913
O 2.2853 0.3010 -1.8660
H -0.0040 -0.3893 -1.5592
H -2.0951 0.9276 2.0041
O 3.5412 0.2357 0.1198
N 1.1581 -0.3675 0.1404
H -3.3376 0.8293 -0.1853
H 1.1505 -0.4894 1.1376
H -0.5124 -1.5457 -0.3365
C -2.6090 0.0606 0.0186
C -0.1393 -0.5276 -0.4883

Structure: OB(O)NCC1CC1

27
C10H14N2O
H -1.3393 -0.4560 -2.6086
C -1.8001 0.9319 2.3400
C 0.8453 -1.1518 -1.0719
H 0.4008 1.9449 -0.6637
C -0.5159 0.4159 2.2075
H -1.8796 2.8702 -0.4342
H -0.1334 -0.2723 2.9515
C 0.2903 0.7712 1.1258
H 2.9712 -0.0077 -2.8036
H -3.2961 2.2157 1.4866
O 2.7041 -0.2840 -1.9248
C 1.5459 -1.2324 0.2528
H -0.5851 -2.6952 -0.8952
C -2.2979 1.8140 1.3866
C -0.2160 1.6630 0.1803
H 2.5492 -1.6320 0.1084
C -0.5836 -1.6316 -1.1507
H -1.1434 -1.1335 -0.3551
C 1.6431 0.1424 0.9402
N -1.2829 -1.4460 -2.4059
H -0.7310 -1.8395 -3.1572
H 0.9913 -1.9179 0.8963
H -2.4102 0.6474 3.1858
N 1.3702 -0.6957 -2.1427
H 2.2764 0.7893 0.3359
H 2.1276 0.0091 1.9083
C -1.5012 2.1806 0.3075

Structure: NC/C(CCc1ccccc1)=N/O

27
C10H14N2O
H 0.6449 -2.0080 -1.4152
H -1.0995 -1.7644 0.2837
C -2.9729 0.9808 -0.3914
O 1.8973 -1.9299 2.5071
H 1.8775 0.5471 2.4541
H -3.8840 1.4721 -0.0812
C -2.1923 1.5294 -1.4045
C -0.6077 -0.2931 -1.1959
C -1.0196 0.8958 -1.8008
H 0.7109 2.3703 1.7200
H -0.4112 1.3299 -2.5841
H -2.4970 2.4481 -1.8859
C 1.8883 -0.3847 -0.7608
C -1.4054 -0.8400 -0.1902
H 0.8973 -0.7604 -2.6324
H 2.7961 -0.8835 -1.0969
H 1.9963 0.6859 -0.9276
N 0.8784 1.6692 1.0121
C -2.5775 -0.2078 0.2127
H 0.2741 -0.0637 2.1359
N 2.1162 -1.7839 1.1193
H 0.0338 1.6127 0.4560
H 2.2544 -2.8047 2.6711
C 0.7005 -0.9305 -1.5729
C 1.7346 -0.6319 0.7148
H -3.1823 -0.6447 0.9951
C 1.1487 0.3900 1.6579

Structure: NC/C(CCc1ccccc1)=N\O

24
C8H6N6O4
H 0.5595 -1.9015 -4.1113
H 3.3094 -1.2424 0.7700
N 2.0108 -1.4709 -2.0545
O 1.8391 -2.5809 0.3299
N -5.8994 2.9164 2.1893
C 2.3297 -1.2700 0.2879
H 2.8988 0.2326 -1.2926
O 0.7220 0.9866 2.5597
O -4.0885 3.0974 3.3383
C -1.5330 1.2369 1.9068
N -5.4504 3.4756 3.2111
H 1.4615 -2.7680 -0.5383
C 2.4577 -0.7434 -1.1143
C 1.4294 -0.3612 1.0770
H 1.7813 -1.2428 -5.2287
H 2.1425 -2.7056 -4.2766
O 2.1669 -0.8807 -3.2941
C -0.2538 0.6629 1.6987
C -2.6190 1.7260 2.0877
C 1.6235 -1.7489 -4.2818
N -4.9509 2.1472 1.5535
C -3.8933 2.3011 2.2932
N 0.1074 -0.1544 0.7616
N 1.8487 0.2882 2.1276

Structure: CO/N=C/[C@H](O)c1noc(C#Cc2nnno2)n1